Calculated positions (Å) and forces (kcal/mol/Å, ±0.2), a distorted molecule. Atoms in the order of the SMILES, hydrogens last

## C#CC/C=C/C=N/C1CC1

Energy above the relaxed shape: 249.3 kcal/mol

atom x y z Fx Fy Fz
C1 2.044 3.512 1.914 -79.5 -313.8 167.2
C2 1.778 2.243 2.712 81.4 374.1 -185.0
C3 1.216 1.146 3.245 307.2 -42.7 -183.4
C4 0.768 0.279 2.348 -146.0 -172.3 -190.8
C5 0.489 0.554 0.978 -41.8 -242.1 113.3
C6 -0.258 -0.742 -0.068 74.6 92.1 236.2
N7 -0.593 -0.445 -1.159 1.7 17.3 -122.3
C8 -1.153 -1.482 -1.903 -72.2 -24.7 52.7
C9 -2.109 -0.850 -2.943 -2.0 -191.2 -1.9
C10 -0.700 -1.629 -3.246 -95.0 -77.3 2.0
H11 2.243 4.448 1.628 24.8 69.1 -18.8
H12 0.777 1.181 3.968 -199.3 29.8 338.6
H13 2.389 0.731 3.549 -59.3 1.3 5.1
H14 0.205 -0.850 2.743 48.6 77.2 -23.7
H15 0.596 1.362 0.518 31.8 159.0 -84.2
H16 -0.589 -1.430 0.690 -0.4 -34.6 -10.9
H17 -1.448 -2.462 -1.231 10.0 54.5 -44.3
H18 -2.014 0.142 -3.061 -6.4 72.4 -8.4
H19 -3.034 -1.566 -3.132 43.1 54.5 2.2
H20 -0.632 -2.701 -3.553 -8.2 32.1 -7.3
H21 0.015 -1.008 -3.480 86.6 65.4 -36.4